Calculated conformers of CC(=O)O[C@@H]1CCC[C@@H]1C(C)C (gas phase, atoms numbered as in the SMILES, hydrogens last, from a machine-learned potential, ±0.4 kJ/mol)

conformer	shape	ΔE (kJ/mol)
1	C1-C2-O4-C5 -180°; C2-O4-C5-C6 -84°; C8-C9-C10-C11 61°	0.0
2	C1-C2-O4-C5 -180°; C2-O4-C5-C6 -163°; C8-C9-C10-C11 65°	9.3
3	C1-C2-O4-C5 -179°; C2-O4-C5-C6 -82°; C8-C9-C10-C11 -170°	11.1
4	C1-C2-O4-C5 -180°; C2-O4-C5-C6 -80°; C8-C9-C10-C11 87°	11.2
5	C1-C2-O4-C5 179°; C2-O4-C5-C6 -144°; C8-C9-C10-C11 -38°	12.5